# Bond dissociation enthalpies of O=C(O)C1CC(S)OC1=O, calculated (gas phase, 298.15 K, ±2 kJ/mol)

| bond | radicals formed | bond dissociation enthalpy (kJ/mol) |
| --- | --- | --- |
| C-S | O=C(O)C1C[CH]OC1=O + [SH] (sulfanyl radical) | 307.8 |
| C-C | O=[C]O + O=C1[CH]CC(S)O1 | 359.0 |
| S-H | O=C(O)C1CC([S])OC1=O + [H] (hydrogen atom) | 371.7 |
| C-H | O=C(O)[C]1CC(S)OC1=O + [H] (hydrogen atom) | 377.8 |
| C-H | O=C(O)C1C[C](S)OC1=O + [H] (hydrogen atom) | 397.9 |
| C-H | O=C(O)C1[CH]C(S)OC1=O + [H] (hydrogen atom) | 418.9 |
| C-O | O=[C]C1CC(S)OC1=O + [OH] (hydroxyl radical) | 466.9 |
| O-H | [O]C(=O)C1CC(S)OC1=O + [H] (hydrogen atom) | 470.2 |